**Isomers, computed (isolated molecules, 298.15 K, from a machine-learned potential, ±0.9 kJ/mol)**

**C16H17N3O3S**

isomer: enthalpy above the lowest of these (kJ/mol)
- CC(=O)N[C@@H]1Cc2nocc2SC[C@H]1C(=O)Nc1ccccc1: 2
- CC(=O)N[C@@H]1Cc2nocc2SC[C@@H]1C(=O)Nc1ccccc1: 0

**C8H12**

- C=C/C=C/C(=C)CC: 0
- C=C/C=C\C(=C)CC: 16

**C10H9N**

- N#C/C=C\Cc1ccccc1: 0
- N#C/C=C/Cc1ccccc1: 0

**C10H14O3**

- COc1ccc([C@@H](O)[C@H](C)O)cc1: 5
- COc1ccc([C@@H](O)[C@@H](C)O)cc1: 0

**C8H16NOP**

- CN(C)[C@@H](C=O)/C=C/P(C)C: 0
- CN(C)[C@@H](C=O)/C=C\P(C)C: 0

**C8H13NO2**

- CN(C)CC(=O)/C=C/CC=O: 1
- CN(C)CC(=O)/C=C\CC=O: 0

**C11H12ClNO**

- CC(=O)C[N@@]1C[C@H]1c1ccc(Cl)cc1: 14
- CC(=O)C[N@@]1C[C@@H]1c1ccc(Cl)cc1: 0

**C6H14O3S**

- CSC[C@@H](O)[C@H](O)CCO: 3
- CSC[C@@H](O)[C@@H](O)CCO: 0